# Electron affinities of radicals, calculated (isolated molecules, 298.15 K, ±0.6 kcal/mol)

| radical | anion | electron affinity (kcal/mol) |
| --- | --- | --- |
| [CH2]C(=O)NC1CCCC(C(C)C)C1 | [CH2-]C(=O)NC1CCCC(C(C)C)C1 | 36.3 |
| CC(=O)C1CCCC(O[O])C1 | CC(=O)C1CCCC(O[O-])C1 | 37.7 |
| CC(=O)NC1CCC[C](C#N)C1 | CC(=O)NC1CCC[C-](C#N)C1 | 40.0 |
| CC(=O)[C]1CCCC(S)C1 | CC(=O)[C-]1CCCC(S)C1 | 41.0 |
| [CH2]C(=O)NC1CCCC(C(C)=O)C1 | [CH2-]C(=O)NC1CCCC(C(C)=O)C1 | 41.2 |
| CC(=O)NC1CCC[C](C(N)=O)C1 | CC(=O)NC1CCC[C-](C(N)=O)C1 | 41.6 |
| CC(=O)NC1CCC[C](C(C)=O)C1 | CC(=O)NC1CCC[C-](C(C)=O)C1 | 42.1 |
| [CH2]C(=O)NC1CCCC(C#N)C1 | [CH2-]C(=O)NC1CCCC(C#N)C1 | 42.3 |
| CC(=O)[C]1CCCC(Cl)C1 | CC(=O)[C-]1CCCC(Cl)C1 | 42.9 |
| CC(=O)[C]1CCCC(P(=O)(O)O)C1 | CC(=O)[C-]1CCCC(P(=O)(O)O)C1 | 43.2 |
| CC(=O)[C]1CCCC(OO)C1 | CC(=O)[C-]1CCCC(OO)C1 | 46.3 |
| [CH2]C(=O)C1CCCC(OO)C1 | [CH2-]C(=O)C1CCCC(OO)C1 | 48.1 |
| [CH2]C(=O)NC1CCCC(C(N)=O)C1 | [CH2-]C(=O)NC1CCCC(C(N)=O)C1 | 48.1 |
| [CH2]C(=O)C1CCCC(S)C1 | [CH2-]C(=O)C1CCCC(S)C1 | 48.2 |
| [CH2]C(=O)C1CCCC(Cl)C1 | [CH2-]C(=O)C1CCCC(Cl)C1 | 48.9 |
| [CH2]C(=O)C1CCCC(P(=O)(O)O)C1 | [CH2-]C(=O)C1CCCC(P(=O)(O)O)C1 | 49.3 |
| CC(=O)C1CCCC([S])C1 | CC(=O)C1CCCC([S-])C1 | 55.4 |
| [CH2]C(=O)C1CCCC(NC(C)=O)C1 | [CH2-]C(=O)C1CCCC(NC(C)=O)C1 | 57.1 |
| CC(=O)[N]C1CCCC(C(C)C)C1 | CC(=O)[N-]C1CCCC(C(C)C)C1 | 62.9 |
| CC(=O)[N]C1CCCC(C(C)=O)C1 | CC(=O)[N-]C1CCCC(C(C)=O)C1 | 68.8 |
| CC(=O)NC1CCCC(C([NH])=O)C1 | CC(=O)NC1CCCC(C([NH-])=O)C1 | 70.8 |
| CC(=O)[N]C1CCCC(C#N)C1 | CC(=O)[N-]C1CCCC(C#N)C1 | 72.8 |
| CC(=O)[N]C1CCCC(C(N)=O)C1 | CC(=O)[N-]C1CCCC(C(N)=O)C1 | 75.6 |
| CC(=O)C1CCCC(P([O])(=O)O)C1 | CC(=O)C1CCCC(P(=O)([O-])O)C1 | 101.3 |